## Conformers, calculated (gas phase, atoms numbered as in the SMILES, hydrogens last, from a machine-learned potential, ±0.1 kcal/mol)

### COc1cccc(OC)n1

conformer,shape,relative energy (kcal/mol)
1,C1-O2-C3-C4 179°; C6-C7-O8-C9 -179°,0.00
2,C1-O2-C3-C4 0°; C6-C7-O8-C9 -179°,2.65

### CS(=O)(=O)c1cccc(Cl)n1

conformer,shape,relative energy (kcal/mol)
1,C1-S2-C5-C6 136°,0.00
2,C1-S2-C5-C6 -1°,5.88

### CS(=O)(=O)c1cccc(O)n1

conformer,shape,relative energy (kcal/mol)
1,C1-S2-C5-C6 128°; C8-C9-O10-H18 178°,0.00
2,C1-S2-C5-C6 134°; C8-C9-O10-H18 1°,4.51

### CSc1cccc(C(C)=O)n1

conformer,shape,relative energy (kcal/mol)
1,C1-S2-C3-C4 -180°; C6-C7-C8-C9 179°,0.00
2,C1-S2-C3-C4 -179°; C6-C7-C8-C9 0°,4.46

### CSc1cccc(NC(C)=O)n1

conformer,shape,relative energy (kcal/mol)
1,C1-S2-C3-C4 -180°; C6-C7-N8-C9 1°; C7-N8-C9-C10 178°,0.00
2,C1-S2-C3-C4 -180°; C6-C7-N8-C9 0°; C7-N8-C9-C10 -178°,0.00
3,C1-S2-C3-C4 178°; C6-C7-N8-C9 172°; C7-N8-C9-C10 0°,3.44
4,C1-S2-C3-C4 180°; C6-C7-N8-C9 -180°; C7-N8-C9-C10 0°,3.45
5,C1-S2-C3-C4 -180°; C6-C7-N8-C9 -1°; C7-N8-C9-C10 1°,4.31

### Clc1cccc(Cc2ccccc2)n1

conformer,shape,relative energy (kcal/mol)
1,C5-C6-C7-C8 93°; C6-C7-C8-C9 69°,0.00
2,C5-C6-C7-C8 -76°; C6-C7-C8-C9 -68°,0.13
3,C5-C6-C7-C8 -62°; C6-C7-C8-C9 -66°,0.26